**Torsional profiles of CN(C)N1CC1 (computed, isolated molecules, the rest relaxed at each angle, atoms numbered as in the SMILES, hydrogens last, machine-learned potential, ±0.4 kJ/mol)**

| C1-N2-N4-C5 angle (degrees) | torsional energy (kJ/mol) |
| --- | --- |
| 0 | 27.2 |
| 30 | 28.0 |
| 60 | 13.4 |
| 90 | 0.0 |
| 120 | 14.9 |
| 150 | 30.8 |
| 180 | 25.9 |
| 210 | 30.8 |
| 240 | 14.9 |
| 270 | 0.0 |
| 300 | 13.4 |
| 330 | 28.0 |